**Conformers of C=C(C)CC(O)(O)c1ccc(C(F)(F)F)cc1 (calculated, gas phase, atoms numbered as in the SMILES, hydrogens last, from a machine-learned potential, ±0.004 eV)**

conformer,shape,energy above the lowest (eV)
1,C1-C2-C4-C5 -91°; C2-C4-C5-O6 -64°; C4-C5-O6-H25 176°; C4-C5-O7-H26 -45°; C4-C5-C8-C9 -97°,0.000
2,C1-C2-C4-C5 -91°; C2-C4-C5-O6 56°; C4-C5-O6-H25 -44°; C4-C5-O7-H26 175°; C4-C5-C8-C9 -99°,0.001
3,C1-C2-C4-C5 -109°; C2-C4-C5-O6 -67°; C4-C5-O6-H25 -56°; C4-C5-O7-H26 -179°; C4-C5-C8-C9 74°,0.094
4,C1-C2-C4-C5 -87°; C2-C4-C5-O6 -175°; C4-C5-O6-H25 -178°; C4-C5-O7-H26 54°; C4-C5-C8-C9 -78°,0.100
5,C1-C2-C4-C5 -33°; C2-C4-C5-O6 -49°; C4-C5-O6-H25 47°; C4-C5-O7-H26 -178°; C4-C5-C8-C9 -79°,0.105